## Computed electron affinities of radicals (isolated molecules, 298.15 K, from a machine-learned potential, ±2 kJ/mol)

radical: anion, electron affinity (kJ/mol)
FC(F)C1[N]CCCN1: FC(F)C1[N-]CCCN1, 135
FC(F)[N]c1cnon1: FC(F)[N-]c1cnon1, 316